Reaction enthalpies from bond strengths, computed (gas phase, 298.15 K, bond dissociation enthalpies in kJ/mol, ±2 kJ/mol)

C=CC1CCCC(C)N1 + bromine (BrBr) -> C=CBr + CC1CCCC(Br)N1
Broken: C-C in C=CC1CCCC(C)N1 393.8, Br-Br in bromine (BrBr) 192.5
Formed: C-Br in C=CBr 333.9, C-Br in CC1CCCC(Br)N1 295.3
ΔH = 586.3 - 629.2 = -42.9 kJ/mol

CCc1ccncc1S + ammonia (N) -> ethylamine (CCN) + 3-mercaptopyridine (Sc1cccnc1)
Broken: C-C in CCc1ccncc1S 433.2, N-H in ammonia (N) 448.6
Formed: C-N in ethylamine (CCN) 356.1, C-H in 3-mercaptopyridine (Sc1cccnc1) 470.6
ΔH = 881.8 - 826.7 = 55.1 kJ/mol

C=CC1CCC(Cl)C1 + water (O) -> C=CC1CCC(O)C1 + hydrogen chloride (Cl)
Broken: C-Cl in C=CC1CCC(Cl)C1 346.8, O-H in water (O) 496.4
Formed: C-O in C=CC1CCC(O)C1 388.6, Cl-H in hydrogen chloride (Cl) 431.1
ΔH = 843.2 - 819.7 = 23.5 kJ/mol